# Calculated geometry (isolated molecules, Å, at the energy minimum)

37
C12H22FNO
H 1.3094 -0.4020 2.6021
H -1.1892 -0.4034 2.4135
C -1.1243 0.2575 1.5480
H -2.2884 1.8295 2.4147
C -1.0726 2.7325 0.8936
C -0.9926 0.2225 -1.4563
C 1.3425 -0.7169 -1.2853
F 3.3320 -1.8097 1.6528
C 2.3281 -1.5552 -0.4774
H 0.1458 2.0741 -1.3138
H -0.8402 -0.0743 -2.4971
H -1.9676 0.0008 0.9104
H -1.4755 3.6872 1.2340
H 0.0002 2.8964 0.7299
N -1.7325 2.3804 -0.3632
C 0.1925 0.0030 0.8022
H -0.5809 1.9267 2.8124
H -2.1382 3.2142 -0.7564
H -1.2627 2.1260 -2.3537
H 0.6900 0.9625 0.6334
H 1.2208 -1.1366 -2.2848
C 2.4872 -0.9815 0.9117
H 1.7365 0.2941 -1.4265
C 1.1594 -0.8542 1.6200
H 1.9569 -2.5769 -0.3811
H 3.2981 -1.5952 -0.9732
C -0.9021 1.7521 -1.3952
C -0.8097 -2.7109 -1.4653
H 0.7353 -1.8482 1.7653
H -2.0143 -0.0554 -1.1958
C -0.0193 -0.5981 -0.5925
C -1.2847 1.7035 2.0047
H -1.4662 -2.2349 -2.1970
H -1.2977 -3.6082 -1.0938
H 0.1199 -3.0016 -1.9620
O -0.5774 -1.8936 -0.3403
H 2.9817 -0.0062 0.8618

Structure: CO[C@@]12CCNCCC[C@H]1C[C@@H](F)CC2

37
C12H22FNO
H -0.9128 3.1672 0.3224
H 1.3051 -0.6291 -1.5403
H -3.1528 2.6375 -0.4860
C 0.7476 -3.2459 0.3740
F -2.5274 1.7112 -2.1459
H 3.1185 -0.9703 0.5418
H -1.0571 3.6650 -1.3632
H 0.8641 -4.2872 0.0716
H -0.7005 -1.2936 1.4321
H 2.7469 -3.0625 0.2166
H 1.5781 -1.0374 1.3761
H -2.2304 0.9815 1.0541
H -1.2869 -3.5115 -0.1152
C -1.0499 -0.1423 -0.3574
C 1.5087 -0.1277 -0.5934
H 0.0978 1.5925 -2.0947
C 1.3730 1.7996 1.6237
C 0.2540 0.6562 -0.1797
C -1.1362 -1.4482 0.4429
H 1.1045 2.4791 -0.9743
C -0.5515 -2.7116 -0.2159
H 0.6584 -3.2324 1.4722
H 1.2936 1.8932 2.7038
C 2.0558 -1.1668 0.3979
C -1.0109 2.8000 -0.7014
H 2.2953 0.5995 -0.8059
C -2.2563 0.7368 -0.0098
O 0.2850 1.0050 1.2105
C -2.3044 2.0260 -0.7952
H -2.1978 -1.6318 0.6185
C 0.1744 1.9144 -1.0542
H 2.3355 1.3404 1.3835
H -1.1159 -0.3867 -1.4220
H 1.3454 2.7998 1.1836
H -3.1748 0.1791 -0.1990
H -0.4119 -2.5573 -1.2884
N 1.9357 -2.5413 -0.0835

Structure: CO[C@@]12CCNCCC[C@H]1C[C@H](F)CC2